Enthalpies of isomers, computed (gas phase, 298.15 K)

C11H14FN3O6S (±0.3 kcal/mol):

| isomer | enthalpy above the lowest of these (kcal/mol) |
| --- | --- |
| C#C[C@H]1[C@H](NC(=O)CF)C[C@@H](S(C)(=O)=O)N1/C(=N\O)C(=O)O | 0.0 |
| C#C[C@H]1[C@H](NC(=O)CF)C[C@H](S(C)(=O)=O)N1/C(=N/O)C(=O)O | 0.7 |
| C#C[C@H]1[C@@H](NC(=O)CF)C[C@H](S(C)(=O)=O)N1/C(=N/O)C(=O)O | 2.3 |
| C#C[C@H]1[C@H](NC(=O)CF)C[C@@H](S(C)(=O)=O)N1/C(=N/O)C(=O)O | 2.9 |

C11H14O5 (±0.7 kcal/mol):

| isomer | enthalpy above the lowest of these (kcal/mol) |
| --- | --- |
| CC(=O)OCC(=O)O[C@H](C)Cc1ccco1 | 0.0 |
| COC(=O)[C@H](O)[C@@H](O)COc1ccccc1 | 7.7 |
| COc1ccc(COC(=O)OCCO)cc1 | 9.0 |

C13H22ClN3O6 (±0.3 kcal/mol):

| isomer | enthalpy above the lowest of these (kcal/mol) |
| --- | --- |
| COC(=O)[C@]1(NO)[C@H](C(=O)O[C@@H]2C[C@@H](Cl)OCCN2)CC[C@H]1N | 0.0 |
| COC(=O)[C@]1(NO)[C@H](N)CC[C@@H]1C(=O)O[C@@H]1C[C@H](Cl)OCCN1 | 1.3 |
| COC(=O)[C@]1(NO)[C@H](C(=O)O[C@H]2C[C@@H](Cl)OCCN2)CC[C@H]1N | 1.6 |
| COC(=O)[C@]1(NO)[C@H](C(=O)O[C@@H]2C[C@H](Cl)OCCN2)CC[C@H]1N | 2.8 |

C2BrF3N4 (±0.5 kcal/mol):

| isomer | enthalpy above the lowest of these (kcal/mol) |
| --- | --- |
| FC(F)(F)n1nnc(Br)n1 | 0.0 |
| FC(F)(F)n1nnnc1Br | 2.4 |